**Deprotonation enthalpies, calculated (gas phase, 298.15 K, ±0.02 eV)**

CC(=O)OCOC(=O)NCO

{"ion_formed": "CC(=O)OCOC(=O)[N-]CO", "atom": "N", "deprotonation_enthalpy_ev": 15.089}
{"ion_formed": "[CH2-]C(=O)OCOC(=O)NCO", "atom": "C", "deprotonation_enthalpy_ev": 15.399}
{"ion_formed": "CC(=O)OCOC(=O)NC[O-]", "atom": "O", "deprotonation_enthalpy_ev": 15.627}

CC(=O)OCOC(=O)NCS

{"ion_formed": "CC(=O)OCOC(=O)NC[S-]", "atom": "S", "deprotonation_enthalpy_ev": 14.798}
{"ion_formed": "CC(=O)OCOC(=O)[N-]CS", "atom": "N", "deprotonation_enthalpy_ev": 14.998}
{"ion_formed": "[CH2-]C(=O)OCOC(=O)NCS", "atom": "C", "deprotonation_enthalpy_ev": 15.691}

CC(C)(C)CNC(=O)OCBr

{"ion_formed": "CC(C)(C)C[N-]C(=O)OCBr", "atom": "N", "deprotonation_enthalpy_ev": 15.095}

CC(C)(C)CNC(=O)OCC#N

{"ion_formed": "CC(C)(C)C[N-]C(=O)OCC#N", "atom": "N", "deprotonation_enthalpy_ev": 15.065}
{"ion_formed": "CC(C)(C)CNC(=O)O[CH-]C#N", "atom": "C", "deprotonation_enthalpy_ev": 15.969}

CC(C)(C)CNC(=O)OCC(=O)O

{"ion_formed": "CC(C)(C)CNC(=O)OCC(=O)[O-]", "atom": "O", "deprotonation_enthalpy_ev": 14.537}
{"ion_formed": "CC(C)(C)C[N-]C(=O)OCC(=O)O", "atom": "N", "deprotonation_enthalpy_ev": 14.758}
{"ion_formed": "CC(C)(C)CNC(=O)O[CH-]C(=O)O", "atom": "C", "deprotonation_enthalpy_ev": 15.491}

CC(C)(C)CNC(=O)OCC(C)(C)C

{"ion_formed": "CC(C)(C)C[N-]C(=O)OCC(C)(C)C", "atom": "N", "deprotonation_enthalpy_ev": 15.483}

CC(C)(C)CNC(=O)OCC(F)(F)F

{"ion_formed": "CC(C)(C)C[N-]C(=O)OCC(F)(F)F", "atom": "N", "deprotonation_enthalpy_ev": 15.186}

CC(C)(C)CNC(=O)OCC(N)=O

{"ion_formed": "CC(C)(C)C[N-]C(=O)OCC(N)=O", "atom": "N", "deprotonation_enthalpy_ev": 15.075}
{"ion_formed": "CC(C)(C)CNC(=O)OCC([NH-])=O", "atom": "N", "deprotonation_enthalpy_ev": 15.509}
{"ion_formed": "CC(C)(C)CNC(=O)O[CH-]C(N)=O", "atom": "C", "deprotonation_enthalpy_ev": 16.198}

CC(C)(C)CNC(=O)OCC1CC1

{"ion_formed": "CC(C)(C)C[N-]C(=O)OCC1CC1", "atom": "N", "deprotonation_enthalpy_ev": 15.557}

CC(C)(C)CNC(=O)OCCc1ccccc1

{"ion_formed": "CC(C)(C)C[N-]C(=O)OCCc1ccccc1", "atom": "N", "deprotonation_enthalpy_ev": 15.437}

CC(C)(C)CNC(=O)OCCl

{"ion_formed": "CC(C)(C)C[N-]C(=O)OCCl", "atom": "N", "deprotonation_enthalpy_ev": 15.168}

CC(C)(C)CNC(=O)OCF

{"ion_formed": "CC(C)(C)C[N-]C(=O)OCF", "atom": "N", "deprotonation_enthalpy_ev": 15.250}